# Geometry and vibrations, calculated (isolated molecules, Å, at the energy minimum)

## NC(=O)[C@H]1CNC[C@H]2[C@@H](C1)[C@@H]1CCCN[C@@H]12, C12H21N3O

37
NC(=O)[C@H]1CNC[C@H]2[C@@H](C1)[C@@H]1CCCN[C@@H]12
N 1.855 -1.396 2.654
C 1.134 -2.319 1.973
O 1.629 -3.309 1.462
C -0.366 -2.062 1.868
C -0.965 -1.085 2.881
N -0.458 0.287 2.812
C -0.836 1.017 1.599
C 0.156 0.777 0.481
C 0.092 -0.614 -0.217
C -0.728 -1.726 0.413
C -0.517 0.060 -1.470
C 0.122 -0.145 -2.836
C -0.047 1.151 -3.624
C 0.691 2.314 -2.933
N 0.967 1.981 -1.534
C -0.200 1.449 -0.861
H 2.854 -1.498 2.649
H 1.420 -0.514 2.889
H -0.820 -3.030 2.091
H -2.055 -1.111 2.740
H -0.757 -1.452 3.887
H -0.806 0.786 3.618
H -0.839 2.083 1.837
H -1.855 0.758 1.277
H 1.151 1.045 0.836
H 1.100 -0.976 -0.423
H -1.792 -1.470 0.382
H -0.603 -2.627 -0.189
H -1.596 -0.110 -1.525
H 1.182 -0.372 -2.719
H -0.338 -0.981 -3.365
H 0.312 1.045 -4.647
H -1.113 1.378 -3.687
H 0.094 3.230 -3.032
H 1.649 2.493 -3.421
H 1.329 2.787 -1.044
H -1.044 2.155 -0.822

Vibrational wavenumbers, cm⁻¹: 30, 65, 72, 118, 156, 160, 194, 237, 273, 283, 315, 329, 347, 359, 394, 436, 467, 493, 534, 538, 594, 621, 642, 693, 726, 752, 772, 792, 808, 831, 876, 884, 909, 919, 938, 940, 958, 994, 1021, 1033, 1047, 1056, 1068, 1087, 1089, 1114, 1130, 1157, 1166, 1168, 1184, 1198, 1211, 1222, 1240, 1248, 1266, 1279, 1289, 1300, 1303, 1312, 1331, 1337, 1348, 1356, 1362, 1369, 1381, 1381, 1397, 1402, 1414, 1436, 1472, 1484, 1490, 1495, 1501, 1503, 1509, 1525, 1627, 1751, 2929, 2959, 2961, 2963, 3021, 3035, 3038, 3050, 3054, 3056, 3065, 3066, 3073, 3074, 3086, 3093, 3099, 3476, 3530, 3537, 3684
Zero-point energy: 9.073 eV
Entropy at 298.15 K (vibrations below 60 cm^-1 counted as 60): 491.8 J/(mol K)
Rotational constants (GHz): 1.001, 0.340, 0.305

## NC(=O)[C@H]1CNC[C@H]2CCc3c[nH]cc3C[C@@H]21, C13H19N3O

36
NC(=O)[C@H]1CNC[C@H]2CCc3c[nH]cc3C[C@@H]21
N -2.390 1.209 -2.933
C -1.301 1.493 -2.167
O -1.112 2.603 -1.705
C -0.322 0.355 -1.964
C 0.923 0.649 -2.814
N 1.973 -0.338 -2.654
C 2.325 -0.495 -1.252
C 1.162 -0.823 -0.306
C 1.747 -0.943 1.105
C 0.843 -1.555 2.177
C -0.226 -0.619 2.632
C -0.468 -0.166 3.905
N -1.516 0.715 3.849
C -1.942 0.838 2.553
C -1.163 0.020 1.771
C -1.250 -0.167 0.294
C 0.027 0.201 -0.476
H -2.531 0.303 -3.333
H -3.023 1.955 -3.158
H -0.768 -0.583 -2.319
H 1.317 1.622 -2.512
H 0.654 0.718 -3.869
H 1.664 -1.228 -3.026
H 2.787 0.442 -0.923
H 3.087 -1.271 -1.172
H 0.765 -1.808 -0.595
H 2.646 -1.561 1.025
H 2.076 0.046 1.439
H 0.400 -2.475 1.781
H 1.451 -1.848 3.034
H 0.019 -0.397 4.836
H -1.901 1.207 4.632
H -2.753 1.493 2.288
H -1.498 -1.210 0.060
H -2.079 0.439 -0.079
H 0.375 1.177 -0.124

Vibrational wavenumbers, cm⁻¹: 41, 48, 62, 104, 119, 134, 175, 203, 228, 250, 290, 316, 325, 349, 368, 371, 438, 448, 464, 507, 535, 583, 592, 621, 637, 640, 685, 727, 757, 768, 791, 800, 821, 879, 893, 909, 918, 927, 951, 1016, 1031, 1035, 1062, 1075, 1082, 1098, 1109, 1128, 1138, 1143, 1167, 1176, 1196, 1210, 1233, 1240, 1258, 1285, 1299, 1311, 1316, 1334, 1345, 1358, 1371, 1376, 1387, 1392, 1395, 1409, 1424, 1438, 1478, 1480, 1483, 1489, 1490, 1496, 1499, 1575, 1624, 1633, 1759, 2963, 2990, 2995, 3007, 3009, 3016, 3034, 3040, 3057, 3065, 3069, 3079, 3091, 3258, 3261, 3502, 3608, 3697, 3753
Zero-point energy: 8.556 eV
Entropy at 298.15 K (vibrations below 60 cm^-1 counted as 60): 514.7 J/(mol K)
Rotational constants (GHz): 0.716, 0.361, 0.260

## NC(=O)[C@H]1CNCC[C@H]1OC[C@H]1C[C@H](Cl)c2c(F)oc(C(=O)O)c21, C15H18ClFN2O5

42
NC(=O)[C@H]1CNCC[C@H]1OC[C@H]1C[C@H](Cl)c2c(F)oc(C(=O)O)c21
N -2.328 1.255 2.773
C -2.376 0.621 1.583
O -2.663 -0.560 1.464
C -2.038 1.464 0.356
C -2.566 2.900 0.392
N -1.837 3.698 1.374
C -0.430 3.821 0.995
C 0.214 2.445 1.007
C -0.524 1.499 0.077
O 0.088 0.221 0.217
C -0.387 -0.772 -0.685
C 0.365 -2.054 -0.410
C -0.318 -3.242 -1.130
C 0.764 -4.304 -1.368
Cl 0.878 -5.418 0.048
C 1.980 -3.464 -1.472
C 3.265 -3.484 -1.884
F 3.991 -4.401 -2.465
O 3.885 -2.334 -1.651
C 2.969 -1.497 -1.036
C 3.529 -0.176 -0.689
O 4.666 0.119 -0.939
O 2.705 0.678 -0.075
C 1.783 -2.164 -0.916
H -2.576 0.734 3.595
H -2.150 2.249 2.800
H -2.535 0.954 -0.469
H -3.624 2.895 0.653
H -2.471 3.320 -0.620
H -2.258 4.615 1.443
H 0.071 4.474 1.707
H -0.321 4.267 -0.004
H 0.190 2.033 2.017
H 1.255 2.515 0.698
H -0.394 1.841 -0.960
H -0.231 -0.442 -1.720
H -1.448 -0.946 -0.508
H 0.350 -2.222 0.670
H -0.662 -2.902 -2.111
H -1.172 -3.629 -0.581
H 0.564 -4.943 -2.221
H 1.796 0.334 0.048

Vibrational wavenumbers, cm⁻¹: 13, 19, 48, 61, 68, 82, 89, 105, 132, 150, 163, 168, 203, 215, 223, 250, 259, 283, 300, 341, 361, 385, 390, 398, 423, 429, 450, 481, 492, 505, 526, 579, 605, 623, 646, 660, 685, 692, 714, 720, 738, 758, 780, 797, 816, 818, 837, 881, 896, 910, 940, 957, 970, 982, 1013, 1037, 1050, 1062, 1088, 1106, 1119, 1135, 1146, 1156, 1157, 1162, 1181, 1192, 1205, 1206, 1249, 1260, 1265, 1278, 1294, 1304, 1315, 1324, 1332, 1339, 1352, 1356, 1362, 1369, 1385, 1402, 1406, 1417, 1438, 1443, 1457, 1481, 1482, 1501, 1504, 1514, 1517, 1617, 1619, 1724, 1745, 1816, 2959, 2961, 2975, 2994, 3033, 3056, 3065, 3082, 3091, 3098, 3102, 3122, 3134, 3143, 3442, 3487, 3538, 3693
Zero-point energy: 9.105 eV
Entropy at 298.15 K (vibrations below 60 cm^-1 counted as 60): 638.1 J/(mol K)
Rotational constants (GHz): 0.371, 0.127, 0.101

## NC(=O)[C@H]1CNCC[C@H]1OC[C@@H]1C[C@H](Cl)c2c(F)oc(C(=O)O)c21, C15H18ClFN2O5

42
NC(=O)[C@H]1CNCC[C@H]1OC[C@@H]1C[C@H](Cl)c2c(F)oc(C(=O)O)c21
N -0.292 -3.533 0.088
C 1.025 -3.560 -0.238
O 1.506 -4.438 -0.935
C 1.874 -2.452 0.387
C 3.349 -2.636 0.002
N 3.625 -2.407 -1.407
C 3.140 -1.112 -1.856
C 1.667 -0.849 -1.521
C 1.452 -1.043 -0.030
O 0.102 -0.802 0.366
C -0.183 0.572 0.545
C -1.693 0.725 0.655
C -2.443 0.337 -0.648
C -2.660 1.629 -1.467
Cl -1.337 1.874 -2.675
C -2.610 2.674 -0.413
C -2.869 3.978 -0.157
F -3.374 4.937 -0.882
O -2.537 4.328 1.087
C -2.022 3.190 1.685
C -1.558 3.234 3.062
O -1.075 2.274 3.613
O -1.721 4.432 3.643
C -2.060 2.167 0.793
H -0.680 -2.679 0.450
H -0.888 -4.189 -0.386
H 1.761 -2.530 1.472
H 3.948 -1.933 0.587
H 3.669 -3.642 0.259
H 3.175 -3.147 -1.932
H 3.754 -0.340 -1.382
H 3.301 -1.032 -2.930
H 1.027 -1.548 -2.067
H 1.385 0.161 -1.825
H 2.096 -0.344 0.519
H 0.185 1.156 -0.304
H 0.291 0.941 1.460
H -2.034 0.130 1.502
H -3.429 -0.050 -0.386
H -1.917 -0.425 -1.218
H -3.571 1.610 -2.054
H -1.379 4.342 4.542

Vibrational wavenumbers, cm⁻¹: 13, 21, 32, 41, 56, 72, 78, 85, 109, 127, 149, 159, 174, 189, 219, 241, 285, 296, 323, 336, 351, 362, 377, 391, 410, 428, 435, 451, 482, 516, 523, 568, 578, 616, 623, 640, 660, 674, 681, 694, 702, 736, 751, 781, 810, 814, 828, 850, 868, 908, 912, 948, 956, 966, 988, 1008, 1036, 1069, 1081, 1100, 1109, 1129, 1134, 1142, 1150, 1154, 1183, 1190, 1220, 1224, 1227, 1244, 1244, 1269, 1276, 1286, 1299, 1316, 1325, 1332, 1346, 1356, 1363, 1368, 1373, 1390, 1407, 1424, 1438, 1445, 1453, 1483, 1485, 1490, 1499, 1508, 1522, 1630, 1654, 1719, 1748, 1784, 2982, 3013, 3017, 3029, 3030, 3046, 3059, 3061, 3083, 3090, 3098, 3122, 3133, 3142, 3529, 3569, 3710, 3776
Zero-point energy: 9.076 eV
Entropy at 298.15 K (vibrations below 60 cm^-1 counted as 60): 652.7 J/(mol K)
Rotational constants (GHz): 0.375, 0.114, 0.101

## NC(=O)[C@H]1CNCC[C@H]1S(=O)(=O)[C@@H](NO)C(=O)Nc1ncon1, C10H16N6O6S

39
NC(=O)[C@H]1CNCC[C@H]1S(=O)(=O)[C@@H](NO)C(=O)Nc1ncon1
N 0.933 3.440 -0.474
C 1.578 2.782 0.520
O 1.960 3.340 1.536
C 1.841 1.303 0.250
C 3.208 0.879 0.828
N 3.275 0.841 2.276
C 2.231 0.006 2.846
C 0.818 0.395 2.394
C 0.783 0.375 0.872
S -0.845 0.727 0.224
O -0.737 0.967 -1.193
O -1.518 1.699 1.041
C -1.724 -0.859 0.433
N -3.139 -0.542 0.332
O -3.592 -0.079 1.604
C -1.247 -1.800 -0.663
O -0.285 -2.512 -0.502
N -2.005 -1.743 -1.802
C -1.736 -2.423 -2.972
N -2.450 -2.093 -4.100
C -1.951 -2.921 -4.956
O -1.013 -3.722 -4.470
N -0.862 -3.385 -3.110
H 0.433 2.918 -1.174
H 0.618 4.371 -0.264
H 1.844 1.140 -0.829
H 3.975 1.559 0.460
H 3.437 -0.119 0.444
H 3.161 1.789 2.613
H 2.426 -1.030 2.555
H 2.297 0.057 3.931
H 0.088 -0.303 2.809
H 0.568 1.394 2.751
H 0.982 -0.639 0.504
H -1.439 -1.273 1.401
H -3.652 -1.409 0.217
H -3.406 0.867 1.560
H -2.651 -0.971 -1.896
H -2.205 -3.029 -5.996

Vibrational wavenumbers, cm⁻¹: 21, 26, 37, 45, 71, 77, 90, 101, 119, 131, 162, 174, 184, 197, 224, 235, 260, 279, 285, 340, 347, 350, 369, 383, 399, 413, 441, 468, 488, 509, 519, 537, 595, 601, 614, 619, 652, 686, 705, 754, 774, 779, 799, 809, 841, 851, 865, 909, 916, 921, 930, 959, 969, 974, 991, 1034, 1037, 1038, 1051, 1114, 1121, 1126, 1143, 1166, 1168, 1180, 1219, 1232, 1248, 1254, 1278, 1295, 1296, 1305, 1314, 1322, 1343, 1356, 1364, 1368, 1380, 1395, 1402, 1445, 1485, 1489, 1498, 1523, 1529, 1543, 1591, 1633, 1641, 1752, 1785, 3022, 3024, 3030, 3046, 3073, 3076, 3100, 3104, 3111, 3279, 3504, 3525, 3569, 3576, 3702, 3765
Zero-point energy: 8.230 eV
Entropy at 298.15 K (vibrations below 60 cm^-1 counted as 60): 642.3 J/(mol K)
Rotational constants (GHz): 0.406, 0.144, 0.133

## NC(=O)[C@H]1CNCC[C@H]2NCCCC[C@H]21, C11H21N3O

36
NC(=O)[C@H]1CNCC[C@H]2NCCCC[C@H]21
N 2.396 0.696 0.472
C 1.716 1.090 1.574
O 2.264 1.643 2.516
C 0.206 0.914 1.591
C -0.415 2.348 1.477
N -1.718 2.430 0.851
C -1.705 2.325 -0.605
C -0.563 1.523 -1.227
C -0.479 0.056 -0.829
N 0.669 -0.554 -1.524
C 0.403 -1.905 -2.023
C 0.483 -2.970 -0.945
C -0.406 -2.721 0.269
C 0.064 -1.543 1.124
C -0.450 -0.161 0.701
H 1.970 0.130 -0.257
H 3.393 0.812 0.502
H 0.009 0.581 2.612
H -0.475 2.763 2.480
H 0.259 3.002 0.924
H -2.353 1.759 1.255
H -2.663 1.910 -0.923
H -1.650 3.334 -1.024
H -0.682 1.579 -2.313
H 0.392 2.001 -0.997
H -1.393 -0.437 -1.188
H 0.885 0.029 -2.324
H -0.589 -1.949 -2.497
H 1.141 -2.125 -2.795
H 0.221 -3.927 -1.402
H 1.518 -3.052 -0.604
H -0.396 -3.621 0.884
H -1.445 -2.577 -0.043
H 1.156 -1.546 1.143
H -0.255 -1.696 2.157
H -1.506 -0.141 0.987

Vibrational wavenumbers, cm⁻¹: 35, 75, 108, 128, 182, 212, 224, 243, 275, 286, 317, 330, 335, 361, 390, 462, 487, 494, 529, 547, 583, 601, 674, 686, 722, 750, 797, 820, 834, 849, 868, 903, 914, 932, 947, 973, 984, 997, 1035, 1059, 1072, 1090, 1112, 1125, 1134, 1149, 1170, 1194, 1205, 1217, 1233, 1250, 1275, 1286, 1300, 1310, 1322, 1336, 1346, 1360, 1377, 1377, 1384, 1387, 1396, 1401, 1406, 1414, 1422, 1426, 1484, 1491, 1495, 1500, 1501, 1504, 1505, 1510, 1515, 1668, 1734, 2953, 2955, 3010, 3013, 3019, 3024, 3028, 3034, 3042, 3060, 3065, 3072, 3073, 3078, 3081, 3081, 3113, 3377, 3508, 3569, 3665
Zero-point energy: 8.936 eV
Entropy at 298.15 K (vibrations below 60 cm^-1 counted as 60): 477.0 J/(mol K)
Rotational constants (GHz): 0.813, 0.518, 0.417